**Calculated bond dissociation enthalpies of CC=CF (isolated molecules, 298.15 K, ±0.4 kcal/mol)**

bond,radicals formed,bond dissociation enthalpy (kcal/mol)
C-F,[CH]=CC + fluorine atom ([F]),124.3
C-H,CC=[C]F + hydrogen atom ([H]),113.3
C-H,C[C]=CF + hydrogen atom ([H]),111.5
C-C,methyl radical ([CH3]) + [CH]=CF,105.3
C-H,[CH2]C=CF + hydrogen atom ([H]),87.5